Calculated geometry (isolated molecules, Å, at the energy minimum)

25
C8H15NO
H -1.256 0.207 0.823
C 2.641 -0.804 0.123
H 2.247 -1.562 0.800
C 2.142 1.207 -1.260
C -3.727 -0.041 1.272
O -3.508 -1.366 -0.707
C -0.798 -0.841 -0.922
H -4.240 0.846 0.903
H 2.562 0.731 -2.146
H 0.921 -1.111 -1.975
H 1.808 1.424 1.403
H -3.083 0.247 2.100
H -1.344 -1.451 -1.626
H 3.438 -0.263 0.636
N -1.630 -0.371 0.096
H 3.075 -1.313 -0.738
H -4.478 -0.745 1.619
C 0.997 0.879 0.919
H 1.384 1.920 -1.587
C -2.969 -0.670 0.130
H 0.230 1.610 0.656
H 0.601 0.175 1.652
H 2.940 1.757 -0.758
C 0.511 -0.625 -1.096
C 1.537 0.162 -0.317

Structure: CC(=O)N/C=C\C(C)(C)C

24
C11H8N2O3
C 2.510 1.575 0.632
O -1.714 -3.889 -0.033
C 1.758 1.409 -0.678
N -1.079 3.050 0.601
C -2.842 -0.027 0.520
H -4.804 0.701 1.390
C -0.882 1.953 0.286
C 1.023 -0.984 -0.930
H 1.298 2.362 -0.940
H 1.807 1.791 1.441
C 0.079 -1.989 -0.805
O -3.335 -2.520 -0.495
C 0.717 0.331 -0.589
C -3.878 0.370 0.990
N -2.163 -2.779 -0.285
O 3.206 0.361 0.870
H 2.477 1.153 -1.456
H 0.309 -3.014 -1.049
C -0.569 0.611 -0.111
H 3.204 2.413 0.545
C -1.563 -0.383 0.003
H 3.621 0.406 1.733
C -1.197 -1.679 -0.362
H 2.017 -1.219 -1.280

Structure: C#Cc1c([N+](=O)[O-])ccc(CCO)c1C#N

24
C7H9F6NO
O 1.699 -1.244 -0.936
C -0.080 -0.771 0.569
H 1.718 1.204 -0.099
H -0.188 -0.641 -1.578
C -1.784 -0.099 2.267
C -1.227 0.186 0.894
H -2.051 0.028 0.196
C 0.520 -0.423 -0.778
N -0.271 1.832 -0.584
C -0.769 1.636 0.770
F 0.858 -2.692 -2.401
H 0.702 -0.676 1.325
F -2.802 0.720 2.562
H -0.422 -1.804 0.567
F -2.245 -1.351 2.360
F 1.843 -0.936 -3.138
H 1.311 1.277 -1.825
H -0.003 1.836 1.533
F -0.866 0.055 3.230
C 1.840 -1.822 -2.132
F 2.987 -2.474 -2.149
C 0.921 1.039 -0.839
H -0.086 2.810 -0.752
H -1.605 2.310 0.940

Structure: FC(F)(F)O[C@@H]1CNC[C@H](C(F)(F)F)C1

20
C7H9F2NO
C -0.374 1.805 0.717
O -0.829 2.560 -0.127
H 0.635 1.671 2.499
H 0.045 3.230 2.084
N 0.015 2.235 1.950
H 0.279 1.558 -2.098
F 1.855 0.506 -1.493
C -0.246 -1.989 0.715
H -0.254 -0.490 2.432
C -0.331 -0.197 -0.949
H 1.118 -1.788 -0.949
C -0.259 0.351 0.457
H 0.476 -2.678 1.153
C 0.563 0.524 -1.930
C 0.050 -1.677 -0.762
H -0.479 -2.329 -1.451
H -1.350 -0.084 -1.329
F 0.544 -0.134 -3.123
C -0.222 -0.634 1.361
H -1.234 -2.440 0.844

Structure: NC(=O)C1=CCC[C@@H]1C(F)F

37
C16H20O
H 3.056 -0.921 -1.797
C -2.085 -0.114 0.303
H -0.695 0.888 -2.229
H 1.842 1.512 0.461
H 1.135 -2.243 -2.060
C 1.300 3.386 -1.645
H 2.952 0.918 -1.627
O -2.422 -3.140 2.247
C 0.851 2.327 -2.322
C -2.616 -1.248 0.891
C -0.196 1.457 -0.223
C 0.226 1.118 -1.681
H 0.505 4.227 0.141
C 2.445 -0.031 -1.730
H -0.140 -1.400 -2.948
C -1.817 -2.044 1.714
H -0.771 -4.357 2.562
H 2.214 3.879 0.215
H 1.058 -0.281 1.517
H -2.277 -4.769 3.408
H -1.007 2.188 -0.316
C 1.113 -0.111 -1.792
H 0.702 2.282 1.555
H -2.715 0.493 -0.336
C 1.261 3.490 -0.149
H -1.294 -3.400 3.969
C -1.635 -3.954 3.093
H 1.717 4.222 -2.194
C 0.419 -1.425 -2.010
C -0.753 0.261 0.505
C -0.494 -1.684 1.942
H -3.646 -1.536 0.733
C 0.954 2.147 0.502
H 0.144 -2.275 2.582
H -0.298 -1.636 -1.216
H 0.940 2.309 -3.402
C 0.023 -0.536 1.337

Structure: C=C(C)[C@@H]1C=CCC[C@@H]1c1ccc(OC)cc1

37
C16H20O
H 1.440 -1.026 0.458
H -4.725 0.237 2.506
C 3.623 -0.430 -1.492
H -5.303 1.773 3.189
H -2.558 -0.462 2.684
C -4.422 1.183 2.959
H -1.718 -1.798 -2.865
H 4.536 0.924 -0.124
H -0.383 -3.436 -1.796
C -0.806 -0.297 1.460
H 2.290 1.790 -0.280
C 2.463 -0.630 -2.120
C 1.226 -0.061 -0.012
C -2.014 0.161 1.991
H 2.431 1.118 1.336
C 1.115 -0.290 -1.532
H 4.001 -0.571 0.601
C 0.093 -1.347 -1.881
H -2.146 3.157 0.437
H -1.164 -0.035 -2.951
H -0.444 -1.274 1.758
H 1.345 -3.078 -1.650
C 0.343 -2.740 -1.382
H 0.270 -2.785 -0.294
C 3.724 0.194 -0.132
C -1.759 2.188 0.716
H 4.545 -0.721 -1.981
H 2.461 -1.063 -3.114
H -3.869 0.983 3.878
C -0.064 0.459 0.564
H 0.770 0.647 -1.985
C 2.415 0.858 0.277
H -0.015 2.335 -0.493
C -0.566 1.715 0.203
C -0.985 -1.045 -2.607
O -3.656 1.958 2.059
C -2.493 1.409 1.614

Structure: C=C(C)[C@@H]1C=CCC[C@H]1c1ccc(OC)cc1